Interaction energies, computed (gas phase, molecules kept rigid in the shapes that they have in contact, zero with the same shapes far apart, machine-learned potential, ±0.1 kcal/mol)

**F[C@@H]1CS1 and C=O (formaldehyde), S···C**

| distance (Å) | energy (kcal/mol) |
| --- | --- |
| 2.79 | -2.2 |
| 2.99 | -4.3 |
| 3.19 | -4.7 |
| 3.39 | -4.4 |
| 3.59 | -3.9 |
| 3.89 | -3.0 |
| 4.19 | -2.2 |
| 4.69 | -1.4 |
| 5.19 | -0.8 |
| 6.19 | -0.4 |
| 7.19 | -0.2 |
| 9.19 | -0.1 |

**CO/C=C/C[SiH3] and CO (methanol), O···H**

| distance (Å) | energy (kcal/mol) |
| --- | --- |
| 1.53 | -0.9 |
| 1.73 | -4.3 |
| 1.93 | -5.1 |
| 2.13 | -4.7 |
| 2.33 | -4.0 |
| 2.63 | -3.0 |
| 2.93 | -2.1 |
| 3.43 | -1.2 |
| 3.93 | -0.8 |
| 4.93 | -0.3 |
| 5.93 | -0.2 |
| 7.93 | -0.1 |